# Computed proton affinities (isolated molecules, 298.15 K, ±1.9 kJ/mol)

## C1CC2CCSCC2C1

ion formed,atom,proton affinity (kJ/mol)
C1CC2CC[SH+]CC2C1,S,865.7

## C#CCC([SiH3])=NO

ion formed,atom,proton affinity (kJ/mol)
C#CCC([SiH3])=[NH+]O,N,862.8

## CC(=O)CNC(N)=O

ion formed,atom,proton affinity (kJ/mol)
CC(=O)CNC(N)=[OH+],O,914.6